Conformers (calculated, gas phase, atoms numbered as in the SMILES, hydrogens last, ±0.1 kcal/mol)

C[C@@H]1[C@H](/C=N/O)[C@H](O)CO[C@@H]2CCC[C@@]12P(C)C:

conformer: shape | energy above the lowest (kcal/mol)
1: C2-C3-C4-N5 119°; C4-N5-O6-H25 178°; C3-C7-O8-H27 -45°; C14-C15-P16-C17 24° | 0.00
2: C2-C3-C4-N5 133°; C4-N5-O6-H25 177°; C3-C7-O8-H27 -41°; C14-C15-P16-C17 24° | 0.04
3: C2-C3-C4-N5 -155°; C4-N5-O6-H25 -180°; C3-C7-O8-H27 -61°; C14-C15-P16-C17 -132°; hydrogen bond O8-H···N5 2.16 Å | 0.36
4: C2-C3-C4-N5 -163°; C4-N5-O6-H25 -179°; C3-C7-O8-H27 -56°; C14-C15-P16-C17 46°; hydrogen bond O8-H···N5 1.96 Å | 1.53
5: C2-C3-C4-N5 99°; C4-N5-O6-H25 -179°; C3-C7-O8-H27 175°; C14-C15-P16-C17 -79° | 2.19

NS(=O)(=O)c1[nH]ncc1CNc1ccc2ccccc2c1:

1: H22-N1-S2-O3 -158°; N1-S2-C5-N6 86°; C8-C9-C10-N11 -147°; C9-C10-N11-C12 54°; C10-N11-C12-C13 23°; hydrogen bond N11-H···O4 2.24 Å | 0.00
2: H22-N1-S2-O3 -156°; N1-S2-C5-N6 130°; C8-C9-C10-N11 155°; C9-C10-N11-C12 -179°; C10-N11-C12-C13 168° | 1.48
3: H22-N1-S2-O3 147°; N1-S2-C5-N6 129°; C8-C9-C10-N11 117°; C9-C10-N11-C12 169°; C10-N11-C12-C13 -165°; hydrogen bond N11-H···O3 2.22 Å | 1.84
4: H22-N1-S2-O3 142°; N1-S2-C5-N6 108°; C8-C9-C10-N11 -30°; C9-C10-N11-C12 -80°; C10-N11-C12-C13 -168° | 2.35

O=C=C(C[C@@H]1CO1)C(F)(F)F:

1: C2-C3-C4-C5 -85°; C3-C4-C5-C6 141°; C2-C3-C8-F9 -123° | 0.00
2: C2-C3-C4-C5 -114°; C3-C4-C5-C6 -96°; C2-C3-C8-F9 -8° | 0.16
3: C2-C3-C4-C5 93°; C3-C4-C5-C6 -96°; C2-C3-C8-F9 -1° | 0.64
4: C2-C3-C4-C5 25°; C3-C4-C5-C6 -89°; C2-C3-C8-F9 -121° | 0.83
5: C2-C3-C4-C5 114°; C3-C4-C5-C6 154°; C2-C3-C8-F9 -114° | 1.37